Calculated tautomers (gas phase, 298.15 K, ±0.4 to 0.9 kcal/mol)

tautomer A,tautomer B,ΔH (A to B) (kcal/mol),ΔG (A to B) (kcal/mol),B at equilibrium (%)
Clc1snc2c1CCC2CN=c1cccc2[nH]cccc1-2,Clc1snc2c1CCC2CNc1cccc2ncccc12,-25.7,-25.4,>99
NCC1CCC(=C(O)Nc2cnc(C(F)(F)F)nc2)C1,NCC1CCC(C(=O)Nc2cnc(C(F)(F)F)nc2)C1,-24.6,-23.1,>99
NCC1CCC(C(O)=Nc2cnc(C(F)(F)F)nc2)C1,NCC1CCC(C(=O)Nc2cnc(C(F)(F)F)nc2)C1,-13.8,-12.9,>99
OC(O)=C(F)Cc1ccccc1,O=C(O)C(F)Cc1ccccc1,-25.6,-24.8,>99
OC1=CC(Cl)CCN1S,O=C1CC(Cl)CCN1S,-16.0,-16.5,>99
CC(C)(C)N1CCC(N)C=C1O,CC(C)(C)N1CCC(N)CC1=O,-24.5,-24.2,>99
CN(C)CC=NCC(=N)O,CN(C)CC=NCC(N)=O,-12.3,-12.6,>99
CN(C)CC=NC=C(N)O,CN(C)CC=NCC(N)=O,-15.5,-16.0,>99